## Dissociation curves of C#CCCSC and fluoroform, FC(F)F, S···C (computed, isolated molecules, molecules kept rigid in the shapes that they have in contact, zero with the same shapes far apart, from a machine-learned potential, ±0.1 kcal/mol)

| distance (Å) | interaction energy (kcal/mol) |
| --- | --- |
| 3.14 | -1.6 |
| 3.34 | -3.6 |
| 3.54 | -4.1 |
| 3.74 | -3.8 |
| 3.94 | -3.3 |
| 4.24 | -2.5 |
| 4.54 | -1.8 |
| 5.04 | -1.1 |
| 5.54 | -0.6 |
| 6.54 | -0.2 |
| 7.54 | -0.1 |
| 9.54 | 0.0 |